Bond dissociation enthalpy by substituent, calculated (gas phase, 298.15 K, machine-learned potential, ±0.5 kcal/mol)

{"substituent": "chloro", "molecule": "O=S(=O)(CCl)NCO", "product": "O=S(=O)(CCl)N[CH]O + [H]", "bond_dissociation_enthalpy_kcal_per_mol": 97.4}
{"substituent": "methylthio", "molecule": "CSCS(=O)(=O)NCO", "product": "CSCS(=O)(=O)N[CH]O + [H]", "bond_dissociation_enthalpy_kcal_per_mol": 94.8}
{"substituent": "acetamido", "molecule": "CC(=O)NCS(=O)(=O)NCO", "product": "CC(=O)NCS(=O)(=O)N[CH]O + [H]", "bond_dissociation_enthalpy_kcal_per_mol": 93.9}
{"substituent": "methyl", "molecule": "CCS(=O)(=O)NCO", "product": "CCS(=O)(=O)N[CH]O + [H]", "bond_dissociation_enthalpy_kcal_per_mol": 96.8}
{"substituent": "vinyl", "molecule": "C=CCS(=O)(=O)NCO", "product": "C=CCS(=O)(=O)N[CH]O + [H]", "bond_dissociation_enthalpy_kcal_per_mol": 98.0}
{"substituent": "phenyl", "molecule": "O=S(=O)(Cc1ccccc1)NCO", "product": "O=S(=O)(Cc1ccccc1)N[CH]O + [H]", "bond_dissociation_enthalpy_kcal_per_mol": 95.6}
{"substituent": "methoxycarbonyl", "molecule": "COC(=O)CS(=O)(=O)NCO", "product": "COC(=O)CS(=O)(=O)N[CH]O + [H]", "bond_dissociation_enthalpy_kcal_per_mol": 95.2}
{"substituent": "methylsulfonyl", "molecule": "CS(=O)(=O)CS(=O)(=O)NCO", "product": "CS(=O)(=O)CS(=O)(=O)N[CH]O + [H]", "bond_dissociation_enthalpy_kcal_per_mol": 95.0}
{"substituent": "isopropyl", "molecule": "CC(C)CS(=O)(=O)NCO", "product": "CC(C)CS(=O)(=O)N[CH]O + [H]", "bond_dissociation_enthalpy_kcal_per_mol": 97.2}
{"substituent": "H", "molecule": "CS(=O)(=O)NCO", "product": "CS(=O)(=O)N[CH]O + [H]", "bond_dissociation_enthalpy_kcal_per_mol": 96.2}
{"substituent": "mercapto", "molecule": "O=S(=O)(CS)NCO", "product": "O=S(=O)(CS)N[CH]O + [H]", "bond_dissociation_enthalpy_kcal_per_mol": 97.5}
{"substituent": "tert-butyl", "molecule": "CC(C)(C)CS(=O)(=O)NCO", "product": "CC(C)(C)CS(=O)(=O)N[CH]O + [H]", "bond_dissociation_enthalpy_kcal_per_mol": 96.0}
{"substituent": "acetyl", "molecule": "CC(=O)CS(=O)(=O)NCO", "product": "CC(=O)CS(=O)(=O)N[CH]O + [H]", "bond_dissociation_enthalpy_kcal_per_mol": 97.6}
{"substituent": "nitro", "molecule": "O=[N+]([O-])CS(=O)(=O)NCO", "product": "O=[N+]([O-])CS(=O)(=O)N[CH]O + [H]", "bond_dissociation_enthalpy_kcal_per_mol": 96.2}
{"substituent": "trifluoromethyl", "molecule": "O=S(=O)(CC(F)(F)F)NCO", "product": "O=S(=O)(CC(F)(F)F)N[CH]O + [H]", "bond_dissociation_enthalpy_kcal_per_mol": 97.8}
{"substituent": "fluoro", "molecule": "O=S(=O)(CF)NCO", "product": "O=S(=O)(CF)N[CH]O + [H]", "bond_dissociation_enthalpy_kcal_per_mol": 95.6}
{"substituent": "cyano", "molecule": "N#CCS(=O)(=O)NCO", "product": "N#CCS(=O)(=O)N[CH]O + [H]", "bond_dissociation_enthalpy_kcal_per_mol": 97.6}
{"substituent": "hydroxymethyl", "molecule": "O=S(=O)(CCO)NCO", "product": "O=S(=O)(CCO)N[CH]O + [H]", "bond_dissociation_enthalpy_kcal_per_mol": 96.4}
{"substituent": "methoxy", "molecule": "COCS(=O)(=O)NCO", "product": "COCS(=O)(=O)N[CH]O + [H]", "bond_dissociation_enthalpy_kcal_per_mol": 95.1}
{"substituent": "ethyl", "molecule": "CCCS(=O)(=O)NCO", "product": "CCCS(=O)(=O)N[CH]O + [H]", "bond_dissociation_enthalpy_kcal_per_mol": 97.0}
{"substituent": "ethynyl", "molecule": "C#CCS(=O)(=O)NCO", "product": "C#CCS(=O)(=O)N[CH]O + [H]", "bond_dissociation_enthalpy_kcal_per_mol": 97.5}
{"substituent": "benzyl", "molecule": "O=S(=O)(CCc1ccccc1)NCO", "product": "O=S(=O)(CCc1ccccc1)N[CH]O + [H]", "bond_dissociation_enthalpy_kcal_per_mol": 96.0}
{"substituent": "cyclopropyl", "molecule": "O=S(=O)(CC1CC1)NCO", "product": "O=S(=O)(CC1CC1)N[CH]O + [H]", "bond_dissociation_enthalpy_kcal_per_mol": 94.7}
{"substituent": "formyl", "molecule": "O=CCS(=O)(=O)NCO", "product": "O=CCS(=O)(=O)N[CH]O + [H]", "bond_dissociation_enthalpy_kcal_per_mol": 95.6}
{"substituent": "aminomethyl", "molecule": "NCCS(=O)(=O)NCO", "product": "NCCS(=O)(=O)N[CH]O + [H]", "bond_dissociation_enthalpy_kcal_per_mol": 96.3}
{"substituent": "bromo", "molecule": "O=S(=O)(CBr)NCO", "product": "O=S(=O)(CBr)N[CH]O + [H]", "bond_dissociation_enthalpy_kcal_per_mol": 98.4}
{"substituent": "amino", "molecule": "NCS(=O)(=O)NCO", "product": "NCS(=O)(=O)N[CH]O + [H]", "bond_dissociation_enthalpy_kcal_per_mol": 96.8}
{"substituent": "acetoxy", "molecule": "CC(=O)OCS(=O)(=O)NCO", "product": "CC(=O)OCS(=O)(=O)N[CH]O + [H]", "bond_dissociation_enthalpy_kcal_per_mol": 95.6}
{"substituent": "dimethylamino", "molecule": "CN(C)CS(=O)(=O)NCO", "product": "CN(C)CS(=O)(=O)N[CH]O + [H]", "bond_dissociation_enthalpy_kcal_per_mol": 96.9}
{"substituent": "hydroxy", "molecule": "O=S(=O)(CO)NCO", "product": "O=S(=O)(CO)N[CH]O + [H]", "bond_dissociation_enthalpy_kcal_per_mol": 98.5}
{"substituent": "carboxy", "molecule": "O=C(O)CS(=O)(=O)NCO", "product": "O=C(O)CS(=O)(=O)N[CH]O + [H]", "bond_dissociation_enthalpy_kcal_per_mol": 95.4}
{"substituent": "carbamoyl", "molecule": "NC(=O)CS(=O)(=O)NCO", "product": "NC(=O)CS(=O)(=O)N[CH]O + [H]", "bond_dissociation_enthalpy_kcal_per_mol": 94.8}